Heats of reaction (calculated, gas phase, 298.15 K, machine-learned potential, ±0.5 kcal/mol)

| reaction | type | ΔH (kcal/mol) |
| --- | --- | --- |
| C=C=CCC(=C)C + hydrogen ([H][H]) → C=C(C)CC=CC | hydrogenation of the C=C bond | -41.3 |
| C=C=CCC(=C)C + methane (C) → C=C=CCC=C + ethane (CC) | exchange of groups with methane | 6.5 |
| C=C=CCC(=C)C + bromine (BrBr) → C=C(C)CC=C(Br)CBr | addition of bromine to the C=C bond | -39.1 |
| C=C=CCC(=C)C + 1,3-butadiene (C=CC=C) → C=C=CCC1(C)CC=CCC1 | Diels-Alder reaction with 1,3-butadiene | -38.4 |